A relaxed molecule, calculated positions (Å). Atoms in the order of the SMILES, hydrogens last

# C=COCCC(C)=O

atom x y z
C1 1.995 -0.016 -2.738
C2 0.905 0.747 -2.648
O3 0.038 0.831 -1.612
C4 0.335 0.010 -0.493
C5 -0.739 0.264 0.534
C6 -0.544 -0.553 1.788
C7 -1.572 -0.369 2.873
O8 0.391 -1.315 1.910
H9 2.580 0.037 -3.642
H10 2.322 -0.682 -1.957
H11 0.599 1.406 -3.449
H12 1.322 0.258 -0.097
H13 0.349 -1.040 -0.792
H14 -0.762 1.323 0.804
H15 -1.724 0.040 0.117
H16 -1.338 -1.009 3.718
H17 -2.565 -0.607 2.490
H18 -1.592 0.673 3.191